# Proton affinities of C=CC(OC=N)C(=O)O, computed (isolated molecules, 298.15 K, machine-learned potential, ±0.5 kcal/mol)

ion formed: atom | proton affinity (kcal/mol)
- C=CC(OC=[NH2+])C(=O)O: N | 221.3
- C=CC([OH+]C=N)C(=O)O: O | 182.9